## Calculated bonds broken and formed (gas phase, 298.15 K, bond dissociation enthalpies in kJ/mol, from a machine-learned potential, ±2 kJ/mol)

COC(C)CCCN + hydrogen chloride (Cl) → COC(C)CCCl + methylamine (CN)
Broken: C-C in COC(C)CCCN 342.8, Cl-H in hydrogen chloride (Cl) 431.1
Formed: C-Cl in COC(C)CCCl 359.5, C-H in methylamine (CN) 387.8
ΔH = 773.9 - 747.3 = 26.6 kJ/mol